## Geometry and vibrations (computed, gas phase, Å, at the energy minimum)

### C#Cc1nc(SC)n[nH]1, C5H5N3S

Vibrational wavenumbers, cm⁻¹: 62, 118, 131, 176, 204, 268, 331, 430, 476, 534, 537, 644, 646, 688, 708, 743, 743, 986, 989, 1005, 1067, 1161, 1259, 1332, 1362, 1403, 1466, 1469, 1489, 1550, 2190, 3061, 3160, 3161, 3462, 3674
Zero-point energy: 2.646 eV
Entropy at 298.15 K (vibrations below 60 cm^-1 counted as 60): 388.7 J/(mol K)
Rotational constants (GHz): 5.409, 0.734, 0.649

14
C#Cc1nc(SC)n[nH]1 C5H5N3S
C -0.0944 -0.5532 -0.5120
H 3.3108 0.4897 3.9975
H -2.6951 -0.3997 -1.7613
H -0.0910 1.9043 1.2750
N -0.6293 0.6320 -0.2468
C 0.9981 0.0852 1.1557
H -2.3074 -1.1055 -3.3482
N 0.9110 -0.9372 0.3216
H -1.5169 0.4001 -2.8240
N 0.0900 1.0235 0.8291
S -0.6011 -1.5842 -1.8167
C 2.6436 0.3740 3.1795
C -1.9123 -0.5568 -2.4971
C 1.8940 0.2276 2.2477

### COC(=O)C[C@@H](C)OC(=O)COc1ccccc1, C13H16O5

Vibrational wavenumbers, cm⁻¹: 19, 24, 30, 49, 56, 90, 112, 144, 152, 161, 177, 212, 241, 246, 276, 303, 312, 352, 381, 420, 453, 494, 517, 526, 561, 601, 604, 624, 704, 716, 747, 764, 800, 838, 864, 905, 905, 915, 953, 970, 980, 997, 1015, 1040, 1043, 1052, 1094, 1110, 1130, 1137, 1170, 1179, 1186, 1202, 1214, 1224, 1244, 1264, 1267, 1304, 1344, 1345, 1362, 1392, 1415, 1423, 1430, 1457, 1481, 1484, 1493, 1497, 1498, 1509, 1510, 1534, 1639, 1652, 1794, 1823, 3045, 3053, 3062, 3068, 3100, 3113, 3115, 3127, 3142, 3151, 3183, 3185, 3191, 3203, 3210, 3213
Zero-point energy: 7.520 eV
Entropy at 298.15 K (vibrations below 60 cm^-1 counted as 60): 572.0 J/(mol K)
Rotational constants (GHz): 0.591, 0.263, 0.199

34
COC(=O)C[C@@H](C)OC(=O)COc1ccccc1 C13H16O5
H 2.1512 -1.7117 3.4984
O 0.7920 -1.1757 1.3608
H -2.1533 -1.8636 2.3183
H 4.4082 2.2041 -1.9544
C 1.2109 2.9413 -2.8098
C -0.0513 -1.6256 2.0945
H 0.6253 3.5028 -3.5232
C -1.4705 0.1000 -1.0096
C -2.9670 -2.5625 -0.2551
H 1.2749 -1.3043 5.0010
H 3.2068 0.8827 -0.2348
H -2.8751 -3.6467 -0.1982
H -3.8049 -2.2512 0.3678
C -1.3646 -2.2218 1.6570
H -3.1693 -2.2886 -1.2878
H -1.1593 1.8852 0.1275
H -1.3006 -3.3028 1.7942
C -1.5208 1.6110 -0.8652
O 0.0757 -1.6776 3.4270
C 1.2629 1.4586 -0.9028
O -0.8221 2.2722 -1.8795
C 2.5953 2.9418 -2.8492
H 3.1045 3.5191 -3.6079
C 1.3166 -1.1643 3.9277
H 1.4154 -0.1110 3.6807
H -0.8539 -2.1862 -0.4283
O -1.8178 -0.4716 0.1563
C 0.5450 2.2001 -1.8350
C 3.3285 2.2054 -1.9202
H 0.7828 0.8509 -0.1499
O -1.1745 -0.4941 -2.0073
C 2.6563 1.4693 -0.9568
H -2.5602 1.9241 -0.9509
C -1.6870 -1.9091 0.2145

### COc1cnccc1C(=O)O, C7H7NO3

Vibrational wavenumbers, cm⁻¹: 55, 77, 126, 217, 230, 286, 289, 388, 396, 439, 548, 560, 602, 654, 686, 720, 773, 802, 838, 869, 922, 1001, 1057, 1092, 1125, 1184, 1188, 1231, 1257, 1268, 1281, 1340, 1433, 1456, 1488, 1508, 1516, 1527, 1609, 1641, 1822, 3045, 3125, 3174, 3193, 3205, 3223, 3653
Zero-point energy: 3.727 eV
Entropy at 298.15 K (vibrations below 60 cm^-1 counted as 60): 402.4 J/(mol K)
Rotational constants (GHz): 1.431, 1.170, 0.646

18
COc1cnccc1C(=O)O C7H7NO3
C 0.3257 0.6768 0.8104
H -1.6903 -1.4514 -0.9027
H -0.2567 1.5284 2.6696
O 0.7641 -0.3863 -1.2623
C -1.7826 0.2260 1.8702
C 0.3438 -1.2546 -2.3079
O 1.9067 2.1339 1.7928
H -0.5559 -0.8717 -2.7871
C 1.6405 1.4100 0.8730
C -1.3409 -0.7855 -0.1277
H 2.1150 0.6141 -0.7794
H 0.1655 -2.2583 -1.9253
H -2.4777 0.3672 2.6858
C -0.0873 -0.1813 -0.2162
H 1.1603 -1.2724 -3.0202
C -0.5546 0.8709 1.8667
N -2.1767 -0.5898 0.8925
O 2.5011 1.2239 -0.1325